Enthalpies of isomers, calculated (gas phase, 298.15 K)

C8H16N6O (±1 kJ/mol)

{"isomer": "NN[C@@]1(CCCc2nn[nH]n2)CC[C@H]1O", "enthalpy_above_the_lowest_of_these_kj_per_mol": 1}
{"isomer": "NN[C@@]1(CCCc2nn[nH]n2)CC[C@@H]1O", "enthalpy_above_the_lowest_of_these_kj_per_mol": 0}

C15H23N3O3S2 (±4 kJ/mol)

{"isomer": "N[C@@H]1CCC[C@@]2(NS(=O)(=O)c3cccs3)C[C@H]3CNCO[C@]32C1", "enthalpy_above_the_lowest_of_these_kj_per_mol": 109}
{"isomer": "O=S(=O)(CS[C@@H]1C[C@@H]2[C@@H](CCO)CN[C@@H]2CN1)c1cccnc1", "enthalpy_above_the_lowest_of_these_kj_per_mol": 88}
{"isomer": "CC[C@@H](C(C)(C)c1cc(C#N)nc(C)c1OCCS)S(N)(=O)=O", "enthalpy_above_the_lowest_of_these_kj_per_mol": 46}
{"isomer": "C[C@@H]1CC[C@@H](C(C)(C)C)[C@@](C)(SC(=O)OC(=O)c2nnsn2)C1", "enthalpy_above_the_lowest_of_these_kj_per_mol": 26}
{"isomer": "CS(=O)(=O)c1ncc2c(n1)[C@@H](S[C@H]1CCC[C@@H]1CN)[C@H](O)CC2", "enthalpy_above_the_lowest_of_these_kj_per_mol": 0}

C5H9FOS (±1.5 kJ/mol)

{"isomer": "C=C[C@@H](CF)[S@](C)=O", "enthalpy_above_the_lowest_of_these_kj_per_mol": 94}
{"isomer": "C/C(=C\\CF)[S@@](C)=O", "enthalpy_above_the_lowest_of_these_kj_per_mol": 88}
{"isomer": "CCC(=S)OCCF", "enthalpy_above_the_lowest_of_these_kj_per_mol": 0}

C8H13NO (±0.8 kJ/mol)

{"isomer": "NC(=O)[C@@H]1CC[C@@H]2C[C@H]2C1", "enthalpy_above_the_lowest_of_these_kj_per_mol": 118}
{"isomer": "NC(=O)[C@@H]1CC[C@H]2C[C@H]2C1", "enthalpy_above_the_lowest_of_these_kj_per_mol": 1}
{"isomer": "NC(=O)[C@@H]1CC[C@@H]2C[C@@H]2C1", "enthalpy_above_the_lowest_of_these_kj_per_mol": 0}

C7H12ClNO2 (±2 kJ/mol)

{"isomer": "C=C[C@@H](Cl)OC(=O)CN(C)C", "enthalpy_above_the_lowest_of_these_kj_per_mol": 154}
{"isomer": "CC(=O)ON1CCC(Cl)CC1", "enthalpy_above_the_lowest_of_these_kj_per_mol": 150}
{"isomer": "CN(C)CC(=O)C(=O)CCCl", "enthalpy_above_the_lowest_of_these_kj_per_mol": 147}
{"isomer": "CO/C(CC(C)=O)=N/CCCl", "enthalpy_above_the_lowest_of_these_kj_per_mol": 111}
{"isomer": "CN(C)[C@@H]1COC(=O)[C@H]1CCl", "enthalpy_above_the_lowest_of_these_kj_per_mol": 84}
{"isomer": "CC(=O)CCN(C)C(=O)CCl", "enthalpy_above_the_lowest_of_these_kj_per_mol": 47}
{"isomer": "CO[C@@]1(Cl)CCC[C@@H]1C(N)=O", "enthalpy_above_the_lowest_of_these_kj_per_mol": 14}
{"isomer": "COC(=O)N1CCC(Cl)CC1", "enthalpy_above_the_lowest_of_these_kj_per_mol": 0}

C10H12O2S (±2 kJ/mol)

{"isomer": "C#C[C@@H](C)Oc1csc(OCC)c1", "enthalpy_above_the_lowest_of_these_kj_per_mol": 315}
{"isomer": "C=C[C@@H](O/C=C/CO)c1cccs1", "enthalpy_above_the_lowest_of_these_kj_per_mol": 232}
{"isomer": "c1occ2c1SCC[C@@H]1CCO[C@@H]21", "enthalpy_above_the_lowest_of_these_kj_per_mol": 128}
{"isomer": "COCC(=O)c1cccc(SC)c1", "enthalpy_above_the_lowest_of_these_kj_per_mol": 107}
{"isomer": "Cc1ccc(CC(=O)SCO)cc1", "enthalpy_above_the_lowest_of_these_kj_per_mol": 20}
{"isomer": "CCOC(=O)c1cccc(SC)c1", "enthalpy_above_the_lowest_of_these_kj_per_mol": 0}